Conformers of CC(=O)CC(=S)OCCl, computed (isolated molecules, atoms numbered as in the SMILES, hydrogens last, machine-learned potential, ±0.004 eV)

conformer: shape | ΔE (eV)
- 1: C1-C2-C4-C5 -40°; C2-C4-C5-S6 111°; C4-C5-O7-C8 175°; C5-O7-C8-Cl9 -82° | 0.000
- 2: C1-C2-C4-C5 -180°; C2-C4-C5-S6 -102°; C4-C5-O7-C8 -176°; C5-O7-C8-Cl9 -85° | 0.013
- 3: C1-C2-C4-C5 -41°; C2-C4-C5-S6 -87°; C4-C5-O7-C8 -176°; C5-O7-C8-Cl9 84° | 0.018
- 4: C1-C2-C4-C5 -177°; C2-C4-C5-S6 -102°; C4-C5-O7-C8 -175°; C5-O7-C8-Cl9 180° | 0.052
- 5: C1-C2-C4-C5 -38°; C2-C4-C5-S6 -88°; C4-C5-O7-C8 -180°; C5-O7-C8-Cl9 -83° | 0.054

16
CC(=O)CC(=S)OCCl conformer 1, 0.000 eV
C -1.52 0.34 1.33
C -1.01 -1.04 1.05
O -1.71 -2.02 1.05
C 0.50 -1.20 0.80
C 1.07 -0.09 -0.04
S 2.09 1.06 0.47
O 0.56 -0.21 -1.29
C 0.88 0.79 -2.23
Cl -0.18 2.20 -2.05
H -2.56 0.29 1.63
H -0.92 0.82 2.10
H -1.43 0.95 0.43
H 1.00 -1.20 1.76
H 0.65 -2.15 0.31
H 0.69 0.35 -3.21
H 1.90 1.13 -2.11

16
CC(=O)CC(=S)OCCl conformer 2, 0.013 eV
C -0.78 1.58 -2.24
C -0.75 0.88 -0.91
O -1.75 0.55 -0.32
C 0.64 0.63 -0.34
C 0.58 -0.06 0.99
S 0.77 0.66 2.42
O 0.30 -1.36 0.78
C 0.12 -2.20 1.89
Cl 1.67 -2.82 2.49
H -1.81 1.70 -2.57
H -0.30 2.55 -2.17
H -0.22 1.00 -2.98
H 1.20 0.02 -1.05
H 1.15 1.59 -0.23
H -0.46 -3.05 1.54
H -0.36 -1.67 2.70

16
CC(=O)CC(=S)OCCl conformer 3, 0.018 eV
C 1.37 -0.67 -1.22
C -0.03 -1.00 -1.65
O -0.28 -1.80 -2.52
C -1.18 -0.25 -0.96
C -0.97 -0.07 0.51
S -1.39 -1.15 1.64
O -0.35 1.11 0.74
C 0.02 1.43 2.05
Cl 1.58 0.69 2.48
H 1.51 -0.93 -0.17
H 2.08 -1.22 -1.84
H 1.55 0.40 -1.31
H -1.25 0.73 -1.44
H -2.09 -0.82 -1.15
H 0.15 2.50 2.08
H -0.72 1.06 2.76

16
CC(=O)CC(=S)OCCl conformer 4, 0.052 eV
C 1.64 0.35 2.28
C 0.45 0.21 1.36
O -0.58 0.81 1.53
C 0.64 -0.75 0.19
C -0.56 -0.77 -0.70
S -1.70 -1.93 -0.71
O -0.56 0.32 -1.47
C -1.69 0.52 -2.30
Cl -1.42 2.01 -3.18
H 2.47 0.78 1.73
H 1.95 -0.63 2.63
H 1.38 0.99 3.12
H 0.82 -1.75 0.59
H 1.52 -0.44 -0.37
H -2.58 0.61 -1.69
H -1.78 -0.30 -3.01